# Conformers (calculated, isolated molecules, atoms numbered as in the SMILES, hydrogens last, ±0.004 eV)

## C[C@@H](CSc1ncns1)c1ccc2snnc2c1

conformer,shape,ΔE (eV)
1,C1-C2-C3-S4 -178°; C2-C3-S4-C5 -91°; C3-S4-C5-N6 -40°; C1-C2-C10-C11 -57°,0.000
2,C1-C2-C3-S4 65°; C2-C3-S4-C5 90°; C3-S4-C5-N6 16°; C1-C2-C10-C11 -37°,0.003
3,C1-C2-C3-S4 -178°; C2-C3-S4-C5 75°; C3-S4-C5-N6 6°; C1-C2-C10-C11 121°,0.019
4,C1-C2-C3-S4 -178°; C2-C3-S4-C5 74°; C3-S4-C5-N6 8°; C1-C2-C10-C11 -60°,0.019
5,C1-C2-C3-S4 -65°; C2-C3-S4-C5 -77°; C3-S4-C5-N6 -2°; C1-C2-C10-C11 -52°,0.029

## C[C@@H](C[N+](=O)[O-])[C@@]1(C#C[C@@H]2CNCC[C@@H]3CCC[C@@H]32)CN[C@@H](N)C1

conformer,shape,ΔE (eV)
1,C1-C2-C3-N4 -60°; C2-C3-N4-O5 115°; C1-C2-C7-C8 -63°; N21-C22-N23-H51 180°,0.000
2,C1-C2-C3-N4 -63°; C2-C3-N4-O5 115°; C1-C2-C7-C8 61°; N21-C22-N23-H51 66°,0.089
3,C1-C2-C3-N4 -154°; C2-C3-N4-O5 -144°; C1-C2-C7-C8 -169°; N21-C22-N23-H51 -178°,0.092
4,C1-C2-C3-N4 -56°; C2-C3-N4-O5 -61°; C1-C2-C7-C8 -175°; N21-C22-N23-H51 -179°,0.094
5,C1-C2-C3-N4 -56°; C2-C3-N4-O5 117°; C1-C2-C7-C8 -173°; N21-C22-N23-H51 65°,0.122

## C[C@@H](C[N+](=O)[O-])[C@@]1(C#C[C@@H]2CNCC[C@@H]3CCC[C@H]32)CN[C@H](N)C1

conformer,shape,ΔE (eV)
1,C1-C2-C3-N4 -60°; C2-C3-N4-O5 117°; C1-C2-C7-C8 -63°; N21-C22-N23-H51 -54°,0.000
2,C1-C2-C3-N4 -174°; C2-C3-N4-O5 59°; C1-C2-C7-C8 -69°; N21-C22-N23-H51 -89°,0.030
3,C1-C2-C3-N4 68°; C2-C3-N4-O5 -73°; C1-C2-C7-C8 -57°; N21-C22-N23-H51 -60°,0.058
4,C1-C2-C3-N4 -59°; C2-C3-N4-O5 117°; C1-C2-C7-C8 -61°; N21-C22-N23-H51 61°,0.079
5,C1-C2-C3-N4 -168°; C2-C3-N4-O5 54°; C1-C2-C7-C8 -65°; N21-C22-N23-H51 169°,0.084

## C[C@@H](C[N+](=O)[O-])[C@@]1(C#C[C@@H]2CNCC[C@H]3CCC[C@@H]32)CN[C@H](N)C1

conformer,shape,ΔE (eV)
1,C1-C2-C3-N4 -59°; C2-C3-N4-O5 117°; C1-C2-C7-C8 -63°; N21-C22-N23-H51 63°,0.000
2,C1-C2-C3-N4 -172°; C2-C3-N4-O5 57°; C1-C2-C7-C8 -67°; N21-C22-N23-H51 -78°,0.049
3,C1-C2-C3-N4 -58°; C2-C3-N4-O5 -63°; C1-C2-C7-C8 -59°; N21-C22-N23-H51 62°,0.095
4,C1-C2-C3-N4 -61°; C2-C3-N4-O5 -64°; C1-C2-C7-C8 -64°; N21-C22-N23-H51 -175°,0.096
5,C1-C2-C3-N4 -71°; C2-C3-N4-O5 113°; C1-C2-C7-C8 58°; N21-C22-N23-H51 -77°,0.145

## C[C@@H](C[N+](=O)[O-])[C@@H]1CCCS[C@@H](Cl)C1

conformer,shape,ΔE (eV)
1,C1-C2-C3-N4 -177°; C2-C3-N4-O5 65°; C1-C2-C7-C8 62°,0.000
2,C1-C2-C3-N4 -63°; C2-C3-N4-O5 114°; C1-C2-C7-C8 61°,0.011
3,C1-C2-C3-N4 63°; C2-C3-N4-O5 88°; C1-C2-C7-C8 179°,0.039
4,C1-C2-C3-N4 -63°; C2-C3-N4-O5 -65°; C1-C2-C7-C8 65°,0.048
5,C1-C2-C3-N4 -58°; C2-C3-N4-O5 -63°; C1-C2-C7-C8 180°,0.050

## C[C@@H](C[N+](=O)[O-])[C@@H]1CCCS[C@H](Cl)C1

conformer,shape,ΔE (eV)
1,C1-C2-C3-N4 179°; C2-C3-N4-O5 71°; C1-C2-C7-C8 64°,0.000
2,C1-C2-C3-N4 -63°; C2-C3-N4-O5 -66°; C1-C2-C7-C8 -70°,0.057
3,C1-C2-C3-N4 -60°; C2-C3-N4-O5 -64°; C1-C2-C7-C8 66°,0.059
4,C1-C2-C3-N4 -172°; C2-C3-N4-O5 70°; C1-C2-C7-C8 -74°,0.071
5,C1-C2-C3-N4 70°; C2-C3-N4-O5 96°; C1-C2-C7-C8 75°,0.084